# Calculated effects of one substituent (isolated molecules, 298.15 K, machine-learned potential, ±0.5 kcal/mol)

## Bond dissociation enthalpy

substituent: molecule, product, bond dissociation enthalpy (kcal/mol)
carboxy: NCOC(=O)NCC(=O)O, N[CH]OC(=O)NCC(=O)O + [H], 96.1
ethyl: CCCNC(=O)OCN, CCCNC(=O)O[CH]N + [H], 97.0
amino: NCNC(=O)OCN, N[CH]OC(=O)NCN + [H], 97.1
methylthio: CSCNC(=O)OCN, CSCNC(=O)O[CH]N + [H], 97.1
cyclopropyl: NCOC(=O)NCC1CC1, N[CH]OC(=O)NCC1CC1 + [H], 97.1
vinyl: C=CCNC(=O)OCN, C=CCNC(=O)O[CH]N + [H], 97.1
methoxy: COCNC(=O)OCN, COCNC(=O)O[CH]N + [H], 97.2
phenyl: NCOC(=O)NCc1ccccc1, N[CH]OC(=O)NCc1ccccc1 + [H], 97.2
acetamido: CC(=O)NCNC(=O)OCN, CC(=O)NCNC(=O)O[CH]N + [H], 97.2
ethynyl: C#CCNC(=O)OCN, C#CCNC(=O)O[CH]N + [H], 97.2
carbamoyl: NCOC(=O)NCC(N)=O, N[CH]OC(=O)NCC(N)=O + [H], 97.3
mercapto: NCOC(=O)NCS, N[CH]OC(=O)NCS + [H], 97.3
formyl: NCOC(=O)NCC=O, N[CH]OC(=O)NCC=O + [H], 97.5
hydroxymethyl: NCOC(=O)NCCO, N[CH]OC(=O)NCCO + [H], 97.7
nitro: NCOC(=O)NC[N+](=O)[O-], N[CH]OC(=O)NC[N+](=O)[O-] + [H], 97.8
aminomethyl: NCCNC(=O)OCN, N[CH]OC(=O)NCCN + [H], 98.4
isopropyl: CC(C)CNC(=O)OCN, CC(C)CNC(=O)O[CH]N + [H], 98.8
bromo: NCOC(=O)NCBr, N[CH]OC(=O)NCBr + [H], 98.9
methylsulfonyl: CS(=O)(=O)CNC(=O)OCN, CS(=O)(=O)CNC(=O)O[CH]N + [H], 98.9
tert-butyl: CC(C)(C)CNC(=O)OCN, CC(C)(C)CNC(=O)O[CH]N + [H], 99.0

## Deprotonation enthalpy

substituent: molecule, product, deprotonation enthalpy (kcal/mol)
nitro: NC(C(=O)O)C(=O)NC[N+](=O)[O-], NC(C(=O)O)C(=O)N[CH-][N+](=O)[O-], 336.4
formyl: NC(C(=O)O)C(=O)NCC=O, NC(C(=O)O)C(=O)N[CH-]C=O, 340.1
acetyl: CC(=O)CNC(=O)C(N)C(=O)O, CC(=O)[CH-]NC(=O)C(N)C(=O)O, 343.0
carboxy: NC(C(=O)O)C(=O)NCC(=O)O, NC(C(=O)O)C(=O)N[CH-]C(=O)O, 347.2
methoxycarbonyl: COC(=O)CNC(=O)C(N)C(=O)O, COC(=O)[CH-]NC(=O)C(N)C(=O)O, 348.3
cyano: N#CCNC(=O)C(N)C(=O)O, N#C[CH-]NC(=O)C(N)C(=O)O, 350.2
methylsulfonyl: CS(=O)(=O)CNC(=O)C(N)C(=O)O, CS(=O)(=O)[CH-]NC(=O)C(N)C(=O)O, 353.9
carbamoyl: NC(=O)CNC(=O)C(N)C(=O)O, NC(=O)[CH-]NC(=O)C(N)C(=O)O, 359.5